Computed conformers (isolated molecules, atoms numbered as in the SMILES, hydrogens last, ±0.4 kJ/mol)

O=[N+]([O-])[C@H]1[C@@H](O)C[C@H]2CCC[C@]21F

| conformer | shape | energy above the lowest (kJ/mol) |
| --- | --- | --- |
| 1 | O1-N2-C4-C5 -169°; C4-C5-O6-H16 -68°; hydrogen bond O6-H···O3 2.09 Å | 0.0 |
| 2 | O1-N2-C4-C5 146°; C4-C5-O6-H16 69°; hydrogen bond O6-H···O3 2.20 Å | 6.0 |
| 3 | O1-N2-C4-C5 153°; C4-C5-O6-H16 67°; hydrogen bond O6-H···O3 2.16 Å | 6.1 |
| 4 | O1-N2-C4-C5 -70°; C4-C5-O6-H16 -72° | 13.7 |

O=[N+]([O-])[C@H]1[C@H]2[C@H](OCCCOCO)CN[C@]21Cl

| conformer | shape | energy above the lowest (kJ/mol) |
| --- | --- | --- |
| 1 | O1-N2-C4-C5 55°; C5-C6-O7-C8 78°; C6-O7-C8-C9 -162°; O7-C8-C9-C10 55°; C8-C9-C10-O11 52° | 0.0 |
| 2 | O1-N2-C4-C5 56°; C5-C6-O7-C8 -59°; C6-O7-C8-C9 178°; O7-C8-C9-C10 180°; C8-C9-C10-O11 63° | 11.2 |
| 3 | O1-N2-C4-C5 -107°; C5-C6-O7-C8 97°; C6-O7-C8-C9 -67°; O7-C8-C9-C10 178°; C8-C9-C10-O11 -64°; hydrogen bond N15-H···O1 2.23 Å | 20.6 |
| 4 | O1-N2-C4-C5 -124°; C5-C6-O7-C8 -59°; C6-O7-C8-C9 177°; O7-C8-C9-C10 178°; C8-C9-C10-O11 61° | 22.3 |
| 5 | O1-N2-C4-C5 -112°; C5-C6-O7-C8 170°; C6-O7-C8-C9 -84°; O7-C8-C9-C10 179°; C8-C9-C10-O11 -64°; hydrogen bond N15-H···O1 2.23 Å | 23.1 |

O=[N+]([O-])[C@H]1[C@H]2[C@@H](OCCCOCO)CN[C@]21Cl

| conformer | shape | energy above the lowest (kJ/mol) |
| --- | --- | --- |
| 1 | O1-N2-C4-C5 85°; C5-C6-O7-C8 -83°; C6-O7-C8-C9 167°; O7-C8-C9-C10 -71°; C8-C9-C10-O11 -66°; hydrogen bond O13-H···O1 1.95 Å | 0.0 |
| 2 | O1-N2-C4-C5 -86°; C5-C6-O7-C8 -65°; C6-O7-C8-C9 -178°; O7-C8-C9-C10 62°; C8-C9-C10-O11 62° | 11.5 |
| 3 | O1-N2-C4-C5 -74°; C5-C6-O7-C8 -168°; C6-O7-C8-C9 -171°; O7-C8-C9-C10 -69°; C8-C9-C10-O11 67°; hydrogen bond O13-H···O3 2.02 Å | 17.0 |
| 4 | O1-N2-C4-C5 60°; C5-C6-O7-C8 -173°; C6-O7-C8-C9 -175°; O7-C8-C9-C10 63°; C8-C9-C10-O11 65°; hydrogen bond O13-H···O1 2.08 Å | 23.5 |
| 5 | O1-N2-C4-C5 -88°; C5-C6-O7-C8 -94°; C6-O7-C8-C9 69°; O7-C8-C9-C10 177°; C8-C9-C10-O11 -61°; hydrogen bond N15-H···O1 2.12 Å | 24.4 |

O=[N+]([O-])[C@H]1[C@H]2C[C@H]2C[C@@H]2[C@@H]1CCCCN2CCO

| conformer | shape | energy above the lowest (kJ/mol) |
| --- | --- | --- |
| 1 | O1-N2-C4-C5 -87°; C14-N15-C16-C17 76°; N15-C16-C17-O18 55°; C16-C17-O18-H40 -39°; hydrogen bond O18-H···N15 2.21 Å | 0.0 |
| 2 | O1-N2-C4-C5 -88°; C14-N15-C16-C17 160°; N15-C16-C17-O18 -50°; C16-C17-O18-H40 28°; hydrogen bond O18-H···N15 2.16 Å | 4.3 |
| 3 | O1-N2-C4-C5 90°; C14-N15-C16-C17 -64°; N15-C16-C17-O18 -50°; C16-C17-O18-H40 31°; hydrogen bond O18-H···N15 2.16 Å | 6.6 |
| 4 | O1-N2-C4-C5 -87°; C14-N15-C16-C17 76°; N15-C16-C17-O18 -176°; C16-C17-O18-H40 -178° | 13.2 |

O=[N+]([O-])[C@H]1[C@@H]2NC[C@@]21Oc1cccc(S(=O)(=O)C2CCCCC2)c1

| conformer | shape | energy above the lowest (kJ/mol) |
| --- | --- | --- |
| 1 | O1-N2-C4-C5 -17°; C7-C8-O9-C10 -95°; C8-O9-C10-C11 -172°; C13-C14-S15-O16 -145°; C14-S15-C18-C19 -61°; S15 on C18 equatorial | 0.0 |
| 2 | O1-N2-C4-C5 161°; C7-C8-O9-C10 -87°; C8-O9-C10-C11 -174°; C13-C14-S15-O16 -163°; C14-S15-C18-C19 -177°; S15 on C18 equatorial | 0.6 |
| 3 | O1-N2-C4-C5 164°; C7-C8-O9-C10 -103°; C8-O9-C10-C11 52°; C13-C14-S15-O16 13°; C14-S15-C18-C19 -176°; S15 on C18 equatorial | 8.4 |
| 4 | O1-N2-C4-C5 163°; C7-C8-O9-C10 -84°; C8-O9-C10-C11 -173°; C13-C14-S15-O16 36°; C14-S15-C18-C19 176°; S15 on C18 equatorial | 10.4 |

O=[N+]([O-])[C@H]1C[C@H](Br)N[C@@H]2CSCC[C@@](F)(Cl)[C@@]21F

| conformer | shape | energy above the lowest (kJ/mol) |
| --- | --- | --- |
| 1 | O1-N2-C4-C5 -47°; N2 on C4 equatorial; Br7 on C6 axial; C10 on C9 axial; C14 on C17 equatorial; F18 on C17 axial | 0.0 |
| 2 | O1-N2-C4-C5 153° | 7.6 |
| 3 | O1-N2-C4-C5 127° | 17.9 |
| 4 | O1-N2-C4-C5 -54°; N2 on C4 axial; Br7 on C6 equatorial; C10 on C9 equatorial; C14 on C17 axial; F18 on C17 equatorial | 19.1 |
| 5 | O1-N2-C4-C5 -48°; N2 on C4 equatorial; Br7 on C6 axial; C10 on C9 axial; C14 on C17 equatorial; F18 on C17 axial | 19.9 |